Calculated enthalpies of isomers (isolated molecules, 298.15 K)

**C6H8N2O3 (±0.5 kcal/mol)**

| isomer | ΔH relative to the lowest isomer listed (kcal/mol) |
| --- | --- |
| COCc1ccc([N+](=O)[O-])[nH]1 | 98.3 |
| COC(=O)c1nc(CN)co1 | 33.1 |
| CC(C)c1nc(C(=O)O)no1 | 32.7 |
| COC(=O)c1nc(OC)c[nH]1 | 26.6 |
| COc1c[nH]c(OC(C)=O)n1 | 26.5 |
| N#C[C@H]1CN(C(=O)O)CCO1 | 21.6 |
| N#CCC(=N)OCCC(=O)O | 19.2 |
| CC(=O)N[C@H](CC#N)C(=O)O | 0.0 |

**C3H8BrNS (±0.3 kcal/mol)**

| isomer | ΔH relative to the lowest isomer listed (kcal/mol) |
| --- | --- |
| CS[C@H](N)CBr | 5.9 |
| NC[C@H](Br)CS | 4.1 |
| N[C@H](CS)CBr | 3.8 |
| N[C@H](Br)CCS | 0.0 |

**C6H13N3O (±0.2 kcal/mol)**

| isomer | ΔH relative to the lowest isomer listed (kcal/mol) |
| --- | --- |
| C=C[C@H]1N[C@@H](NO)C[C@H]1N | 2.2 |
| C=C[C@H]1N[C@H](NO)C[C@H]1N | 1.1 |
| C=C[C@H]1N[C@@H](NO)C[C@@H]1N | 1.0 |
| C=C[C@H]1N[C@H](NO)C[C@@H]1N | 0.0 |